Distorted molecules: calculated forces (eV/Å, ±0.009) and positions (Å); atoms in the order of the SMILES, hydrogens last

## C#CC[C@H]1C=CCC[C@@H]1c1ccc(C#N)cc1

Energy above the relaxed shape: 0.865 eV

32
forces, positions
C -0.095 -2.484 3.114 0.398 3.612 -1.113
C -0.002 2.412 -2.686 0.366 2.863 -0.130
C -0.345 -0.946 1.835 0.311 2.018 1.025
C -0.225 1.022 -1.596 -0.813 0.936 0.967
C 2.059 -0.966 -0.355 -2.198 1.588 0.943
C -2.676 1.760 0.987 -3.168 1.177 0.159
C 0.825 -1.804 -2.969 -3.127 0.014 -0.685
C -0.509 1.073 -0.519 -1.856 -0.875 -0.437
C -2.256 -1.739 2.230 -0.589 0.056 -0.300
C 0.893 0.592 -1.389 0.622 -0.785 -0.161
C -2.950 1.319 0.525 0.808 -1.801 0.770
C 2.429 -1.717 0.238 1.964 -2.457 0.852
C -0.701 -1.110 1.159 3.027 -2.185 -0.031
C -1.092 1.118 -0.225 4.232 -2.965 0.053
N 1.042 -0.743 0.094 5.229 -3.531 0.099
C 4.088 -0.002 -2.355 2.812 -1.229 -0.981
C -1.971 2.274 -0.521 1.664 -0.543 -1.068
H 0.039 0.697 -0.923 0.454 4.200 -1.963
H -0.063 0.115 -0.058 1.265 1.490 1.142
H 0.164 -0.043 -0.847 0.162 2.578 1.981
H 0.322 -0.521 0.604 -0.754 0.339 1.852
H -0.325 1.144 0.808 -2.292 2.438 1.544
H 1.282 -0.836 -0.276 -4.144 1.762 0.224
H -0.094 -0.431 1.312 -3.109 0.357 -1.782
H 0.259 0.445 0.148 -4.020 -0.633 -0.615
H -0.140 0.383 0.344 -1.706 -1.605 -1.254
H 0.477 -0.095 0.200 -2.085 -1.429 0.472
H 0.343 0.580 -0.721 -0.579 0.673 -1.164
H 0.551 0.003 -0.258 -0.027 -2.028 1.451
H 0.020 -0.022 0.104 2.092 -3.247 1.576
H -1.466 -0.224 1.094 3.675 -1.024 -1.709
H 0.118 -1.251 0.903 1.555 0.307 -1.809

## COC=C=CCS(C)(=O)=O

Energy above the relaxed shape: 1.432 eV

20
forces, positions
C -0.023 0.038 -0.007 -0.892 1.802 -1.839
O 0.005 -0.014 0.027 0.185 2.693 -1.614
C -0.003 0.000 -0.020 0.899 2.436 -0.488
C 0.045 -0.032 -0.048 0.678 1.473 0.378
C -0.072 0.076 0.056 0.519 0.554 1.299
C -0.109 0.229 0.291 1.172 -0.793 1.240
S -4.225 1.008 4.765 -0.014 -2.124 1.202
C -0.353 0.077 0.104 -0.866 -1.894 -0.328
O 0.009 -0.244 0.153 0.718 -3.354 1.126
O 4.668 -0.942 -5.409 -1.137 -1.861 2.479
H 0.006 -0.009 0.022 -1.385 2.137 -2.746
H 0.001 -0.001 -0.011 -1.592 1.824 -1.001
H 0.010 -0.017 -0.005 -0.522 0.783 -1.971
H 0.004 -0.002 0.005 1.712 3.135 -0.360
H 0.004 -0.054 -0.003 -0.116 0.739 2.160
H -0.006 -0.006 0.017 1.740 -1.006 2.147
H -0.063 -0.096 -0.066 1.824 -0.903 0.376
H -0.002 -0.012 0.025 -1.365 -0.930 -0.316
H -0.003 0.016 0.023 -1.593 -2.700 -0.380
H 0.107 -0.013 0.079 -0.157 -1.971 -1.148

## C=C[C@H](N/C=C/CC#N)C(C)C

Energy above the relaxed shape: 2.703 eV

28
forces, positions
C -0.450 -2.310 0.727 -2.066 -0.267 1.261
C 3.823 1.242 -1.382 -1.016 -0.998 0.963
C -2.025 1.358 -1.532 0.391 -0.320 0.540
N -2.570 6.511 2.611 0.685 -0.628 -0.893
C -0.847 1.244 -1.036 -0.079 -0.087 -1.888
C 2.011 -1.955 5.666 -0.955 0.963 -1.951
C -2.297 -3.082 -4.193 -1.617 1.458 -3.083
C 19.117 0.719 -1.627 -3.125 1.326 -3.030
N -17.998 -0.387 1.806 -4.165 1.314 -2.917
C -0.279 -1.718 1.552 1.572 -0.747 1.324
C -0.352 0.344 1.844 1.237 -0.589 2.818
C -1.346 1.118 5.094 2.867 -0.011 0.967
H -0.739 0.337 -0.211 -2.898 -0.828 1.644
H -0.020 1.721 0.094 -2.038 0.768 1.307
H -0.567 -0.099 0.424 -0.937 -2.071 0.835
H -0.197 -1.516 -0.144 0.317 0.826 0.618
H 1.871 -5.839 -1.043 0.949 -1.483 -1.043
H 0.135 -0.518 -1.189 0.159 -0.549 -2.806
H 0.227 -0.076 -1.402 -1.240 1.360 -0.930
H -0.506 0.898 1.584 -1.292 0.864 -4.038
H 0.425 2.806 -0.469 -1.390 2.424 -3.315
H 0.673 0.529 0.205 1.594 -1.849 1.122
H -0.531 -0.250 -0.685 2.100 -0.827 3.487
H 1.595 0.915 -0.970 0.318 -1.176 3.215
H -0.136 -0.920 -0.586 1.063 0.495 3.090
H -0.594 0.097 -1.016 3.690 -0.349 1.652
H 0.554 -1.143 -0.906 2.646 1.058 1.316
H 1.024 -0.024 -3.212 3.051 -0.078 -0.019

## COc1ccc(C[C@H](O)[C@@H](O)CF)cc1

Energy above the relaxed shape: 2.119 eV

30
forces, positions
C -1.359 0.100 2.935 -3.754 3.058 -0.514
O 0.463 -1.999 -0.474 -2.512 3.346 0.121
C -1.748 -0.517 -2.286 -1.517 2.385 -0.103
C -1.375 0.866 0.036 -1.628 1.261 -1.016
C -2.677 2.634 1.549 -0.533 0.420 -1.267
C 5.660 0.549 0.825 0.592 0.641 -0.588
C -9.188 -5.255 1.315 1.903 -0.206 -0.857
C -0.185 -0.779 -1.925 2.099 -1.207 0.338
O 0.318 2.846 3.102 3.294 -1.986 0.084
C 1.485 0.616 3.141 0.887 -2.160 0.485
O -1.065 -1.529 -1.552 0.855 -2.994 -0.583
C 0.723 -0.784 -4.106 1.078 -2.998 1.807
F -1.348 -0.630 0.256 0.078 -3.913 1.875
C -1.484 0.703 -0.210 0.772 1.740 0.275
C 2.517 -0.542 2.395 -0.316 2.655 0.462
H 0.892 0.355 0.316 -4.244 2.085 -0.260
H 0.070 0.731 -1.701 -3.679 3.030 -1.555
H 0.425 -0.429 -1.284 -4.424 3.814 -0.026
H 1.113 0.597 0.965 -2.573 1.017 -1.587
H -0.042 -2.326 -1.907 -0.703 -0.352 -1.898
H 6.906 4.611 -0.966 2.716 0.230 -0.979
H 0.324 0.255 0.835 1.687 -0.797 -1.786
H 0.421 -0.331 -0.127 2.196 -0.624 1.262
H -0.986 -1.835 -2.109 3.160 -2.612 -0.565
H -0.396 -0.047 -0.241 0.007 -1.537 0.632
H 0.733 0.605 -0.153 0.151 -3.659 -0.436
H -0.200 1.961 2.938 1.082 -2.380 2.601
H 0.554 0.195 -0.055 1.979 -3.588 1.751
H -0.620 -0.054 -0.243 1.745 1.906 0.760
H 0.070 -0.567 -1.265 -0.264 3.430 1.274

## N#C[C@](N)(CO)OC(F)(F)F

Energy above the relaxed shape: 1.041 eV

16
forces, positions
N -2.316 -1.270 -1.565 1.951 0.797 2.089
C 3.795 2.280 2.309 1.080 0.319 1.444
C -2.513 -1.336 3.770 0.116 -0.270 0.568
N 3.722 1.132 -1.876 -0.537 -1.290 1.401
C -2.732 3.604 -3.898 0.785 -0.948 -0.555
O -0.807 0.494 -0.936 -0.201 -1.609 -1.335
O 0.977 -0.391 -1.960 -0.932 0.761 0.352
C 1.955 -0.391 -1.349 -0.682 1.665 -0.612
F -0.629 -0.906 -0.136 0.541 2.256 -0.505
F -0.124 0.456 2.517 -0.702 1.158 -1.967
F -1.677 1.153 -0.187 -1.543 2.593 -0.538
H -1.932 -1.847 -1.641 -1.075 -1.848 0.851
H -1.316 1.172 2.260 -0.956 -0.972 2.195
H 1.994 -2.192 1.052 1.465 -1.600 -0.193
H 0.035 -0.870 0.309 1.273 -0.138 -1.154
H 1.566 -1.088 1.328 -0.761 -0.963 -1.874

## N[SiH2]Cc1ccncc1

Energy above the relaxed shape: 2.701 eV

19
forces, positions
N -1.536 -1.052 4.585 -0.104 -2.263 1.101
Si 1.219 1.314 -2.808 -1.052 -1.020 1.820
C -4.299 0.536 -2.054 -0.037 0.622 1.529
C 1.845 -1.047 5.461 0.155 0.706 -0.062
C -3.146 2.095 -7.869 1.385 0.228 -0.487
C -6.991 2.889 8.468 1.596 0.312 -2.004
N 1.890 -0.235 -3.917 0.672 0.929 -2.684
C -1.537 -2.176 4.749 -0.431 1.448 -2.265
C -0.857 2.795 -4.123 -0.806 1.218 -0.841
H 1.302 0.076 -3.527 0.265 -2.322 0.242
H 0.039 0.849 -0.472 -0.108 -3.184 1.562
H -0.173 0.019 0.340 -2.312 -0.826 1.063
H -0.329 -0.458 1.587 -1.221 -1.322 3.173
H 1.505 0.447 0.878 0.871 0.467 2.016
H 1.878 -1.728 -0.395 -0.728 1.527 1.869
H 3.111 -1.922 3.126 2.131 -0.213 -0.028
H 5.818 -2.510 -3.273 2.420 -0.080 -2.257
H -0.362 0.883 -0.727 -1.192 1.687 -2.959
H 0.626 -0.776 -0.030 -1.721 1.721 -0.470

## CCNC(=S)NCN

Energy above the relaxed shape: 0.145 eV

19
forces, positions
C 0.005 -0.018 -0.037 2.373 0.777 -1.181
C 0.015 0.017 -0.023 1.933 -0.334 -0.243
N -0.006 0.024 0.017 0.517 -0.266 0.071
C -0.019 -0.004 -0.002 0.021 0.497 1.057
S 0.001 -0.002 -0.003 0.925 1.491 2.045
N 0.054 0.012 0.090 -1.340 0.398 1.228
C -0.816 -1.600 2.843 -2.239 0.005 0.170
N -0.017 -0.105 0.065 -2.114 -1.426 -0.091
H 0.011 -0.004 0.028 1.832 0.727 -2.126
H -0.019 0.000 0.006 3.440 0.692 -1.390
H -0.004 0.012 0.004 2.188 1.744 -0.720
H 0.002 -0.009 -0.004 2.110 -1.310 -0.693
H 0.009 -0.005 0.013 2.490 -0.278 0.690
H -0.004 -0.014 0.001 -0.110 -0.964 -0.309
H 0.005 0.005 0.032 -1.685 1.065 1.895
H -0.021 -0.032 0.056 -3.238 0.310 0.486
H 0.801 1.720 -3.066 -2.018 0.483 -0.688
H 0.001 -0.003 -0.036 -2.386 -1.951 0.730
H 0.003 0.005 0.015 -2.719 -1.701 -0.854

## N[C@H](O)CCl

Energy above the relaxed shape: 2.869 eV

11
forces, positions
N 5.526 -6.149 -5.065 1.267 0.172 -0.338
C -3.681 1.977 -3.476 0.093 -0.443 -0.208
O -1.874 3.601 -0.218 -0.867 0.007 -1.312
C 9.136 1.652 3.267 -0.607 -0.221 1.064
Cl -0.243 -1.112 -0.696 -0.660 1.552 1.583
H -2.794 0.495 4.059 1.872 -0.001 -1.356
H 0.239 6.397 1.769 1.337 1.046 -0.123
H 0.901 -2.238 1.260 0.001 -1.353 -0.735
H 1.308 -3.114 0.218 -1.193 1.009 -1.251
H -2.711 0.995 -1.684 0.240 -0.676 1.869
H -5.808 -2.502 0.566 -1.460 -0.641 1.152